# Conformers, calculated (gas phase, atoms numbered as in the SMILES, hydrogens last, machine-learned potential, ±0.1 kcal/mol)

## CC[C@H]1CN[C@@H](C=O)[C@@H](SC)C1

conformer,shape,energy above the lowest (kcal/mol)
1,C1-C2-C3-C4 63°; N5-C6-C7-O8 -18°; C6-C9-S10-C11 -73°; C2 on C3 equatorial; C7 on C6 axial; S10 on C9 equatorial,0.00
2,C1-C2-C3-C4 175°; N5-C6-C7-O8 -14°; C6-C9-S10-C11 -161°; C2 on C3 equatorial; C7 on C6 axial; S10 on C9 equatorial,0.25
3,C1-C2-C3-C4 64°; N5-C6-C7-O8 -4°; C6-C9-S10-C11 93°; C2 on C3 equatorial; C7 on C6 axial; S10 on C9 equatorial,1.17
4,C1-C2-C3-C4 -61°; N5-C6-C7-O8 -13°; C6-C9-S10-C11 -160°; C2 on C3 equatorial; C7 on C6 axial; S10 on C9 equatorial,1.28
5,C1-C2-C3-C4 175°; N5-C6-C7-O8 107°; C6-C9-S10-C11 99°; C2 on C3 equatorial; C7 on C6 axial; S10 on C9 equatorial,1.84

## CC[C@H]1CN[C@H](NN)C[C@@H]1C#N

conformer,shape,energy above the lowest (kcal/mol)
1,C1-C2-C3-C4 66°; N5-C6-N7-N8 58°; C6-N7-N8-H24 -97°; C2 on C3 equatorial; N7 on C6 equatorial; C11 on C10 equatorial,0.00
2,C1-C2-C3-C4 -68°; N5-C6-N7-N8 168°; C6-N7-N8-H24 152°; C2 on C3 equatorial; N7 on C6 equatorial; C11 on C10 equatorial,2.14
3,C1-C2-C3-C4 64°; N5-C6-N7-N8 -70°; C6-N7-N8-H24 77°; C2 on C3 equatorial; N7 on C6 equatorial; C11 on C10 equatorial,2.19
4,C1-C2-C3-C4 168°; N5-C6-N7-N8 64°; C6-N7-N8-H24 166°; C2 on C3 equatorial; N7 on C6 equatorial; C11 on C10 equatorial,4.10
5,C1-C2-C3-C4 -66°; N5-C6-N7-N8 -69°; C6-N7-N8-H24 42°; C2 on C3 equatorial; N7 on C6 equatorial; C11 on C10 equatorial,4.22

## CC[C@H]1CN[C@@H](NN)C[C@@H]1C#N

conformer,shape,energy above the lowest (kcal/mol)
1,C1-C2-C3-C4 63°; N5-C6-N7-N8 -64°; C6-N7-N8-H24 153°; C2 on C3 equatorial; N7 on C6 axial; C11 on C10 equatorial,0.00
2,C1-C2-C3-C4 -67°; N5-C6-N7-N8 -68°; C6-N7-N8-H24 -31°; C2 on C3 equatorial; N7 on C6 axial; C11 on C10 equatorial,1.35
3,C1-C2-C3-C4 63°; N5-C6-N7-N8 -53°; C6-N7-N8-H24 -90°; C2 on C3 axial; N7 on C6 equatorial; C11 on C10 axial,1.90
4,C1-C2-C3-C4 64°; N5-C6-N7-N8 -170°; C6-N7-N8-H24 86°; C2 on C3 axial; N7 on C6 equatorial; C11 on C10 axial,2.70
5,C1-C2-C3-C4 174°; N5-C6-N7-N8 -166°; C6-N7-N8-H24 -87°; C2 on C3 axial; N7 on C6 equatorial; C11 on C10 axial,2.96

## CC[C@H]1CN[C@](OC(C)C)(SC)C1

conformer,shape,energy above the lowest (kcal/mol)
1,C1-C2-C3-C4 -178°; N5-C6-O7-C8 -48°; C6-O7-C8-C9 106°; N5-C6-S11-C12 177°,0.00
2,C1-C2-C3-C4 61°; N5-C6-O7-C8 -58°; C6-O7-C8-C9 111°; N5-C6-S11-C12 -51°,0.92
3,C1-C2-C3-C4 62°; N5-C6-O7-C8 51°; C6-O7-C8-C9 123°; N5-C6-S11-C12 170°,1.69
4,C1-C2-C3-C4 178°; N5-C6-O7-C8 53°; C6-O7-C8-C9 121°; N5-C6-S11-C12 171°,1.70

## CC[C@H]1CN[C@]2(NC)C[C@H](CN)CC[C@H]2[C@H]1F

conformer,shape,energy above the lowest (kcal/mol)
1,C1-C2-C3-C4 176°; N5-C6-N7-C8 -53°; C9-C10-C11-N12 63°; C10-C11-N12-H36 68°; C2 on C3 equatorial; N7 on C6 axial; C9 on C6 equatorial; C14 on C15 equatorial; F17 on C16 axial; N5 on C6 equatorial; N7 on C6 axial; C11 on C10 equatorial; C16 on C15 equatorial,0.00
2,C1-C2-C3-C4 176°; N5-C6-N7-C8 -51°; C9-C10-C11-N12 -63°; C10-C11-N12-H36 167°; C2 on C3 equatorial; N7 on C6 axial; C9 on C6 equatorial; C14 on C15 equatorial; F17 on C16 axial; N5 on C6 equatorial; N7 on C6 axial; C11 on C10 equatorial; C16 on C15 equatorial,0.37
3,C1-C2-C3-C4 -52°; N5-C6-N7-C8 -53°; C9-C10-C11-N12 64°; C10-C11-N12-H36 69°; C2 on C3 equatorial; N7 on C6 axial; C9 on C6 equatorial; C14 on C15 equatorial; F17 on C16 axial; N5 on C6 equatorial; N7 on C6 axial; C11 on C10 equatorial; C16 on C15 equatorial,2.06
4,C1-C2-C3-C4 177°; N5-C6-N7-C8 -78°; C9-C10-C11-N12 175°; C10-C11-N12-H36 61°; C2 on C3 equatorial; N7 on C6 axial; C9 on C6 equatorial; C14 on C15 equatorial; F17 on C16 axial; N5 on C6 equatorial; N7 on C6 axial; C11 on C10 equatorial; C16 on C15 equatorial,2.36
5,C1-C2-C3-C4 64°; N5-C6-N7-C8 -78°; C9-C10-C11-N12 175°; C10-C11-N12-H36 -56°; C2 on C3 equatorial; N7 on C6 axial; C9 on C6 equatorial; C14 on C15 equatorial; F17 on C16 axial; N5 on C6 equatorial; N7 on C6 axial; C11 on C10 equatorial; C16 on C15 equatorial,2.70

## CC[C@H]1CN[C@@]2(NC)C[C@H](CN)CC[C@H]2[C@@H]1F

conformer,shape,energy above the lowest (kcal/mol)
1,C1-C2-C3-C4 176°; N5-C6-N7-C8 174°; C9-C10-C11-N12 63°; C10-C11-N12-H36 56°,0.00
2,C1-C2-C3-C4 68°; N5-C6-N7-C8 41°; C9-C10-C11-N12 64°; C10-C11-N12-H36 -175°,0.01
3,C1-C2-C3-C4 68°; N5-C6-N7-C8 39°; C9-C10-C11-N12 174°; C10-C11-N12-H36 61°,0.07
4,C1-C2-C3-C4 178°; N5-C6-N7-C8 75°; C9-C10-C11-N12 173°; C10-C11-N12-H36 -66°,0.71
5,C1-C2-C3-C4 -54°; N5-C6-N7-C8 172°; C9-C10-C11-N12 63°; C10-C11-N12-H36 -178°,1.30